Calculated positions (nm), relaxed positions (nm), forces (kJ/mol/nm, ±9) and work on the way back, half of force times distance (kJ/mol), distorted molecules. Atoms in the order of the SMILES, hydrogens last

## COc1ccc(C/C(O)=C/[S@](C)=O)cc1

29
positions, relaxed positions, forces, work
C -0.4297 0.0475 -0.2352 -0.4215 0.0509 -0.2452 5308 2080 -2954 40.1
O -0.3550 0.1229 -0.1348 -0.3642 0.1155 -0.1331 -9168 -363 -743 42.9
C -0.2350 0.1070 -0.1264 -0.2295 0.1052 -0.1184 9049 322 3295 37.8
C -0.1510 0.0327 -0.2136 -0.1455 0.0375 -0.2064 2439 2855 4340 29.2
C -0.0146 0.0309 -0.1949 -0.0084 0.0337 -0.1808 -52 3518 6076 47.6
C 0.0460 0.1035 -0.0636 0.0467 0.0958 -0.0696 3198 -4301 -6680 37.7
C 0.1994 0.0898 -0.0372 0.1936 0.0873 -0.0405 -3756 -3177 1822 11.9
C 0.2475 -0.0406 0.0456 0.2338 -0.0255 0.0502 -9473 2297 -1994 77.6
O 0.3629 -0.0180 0.0823 0.3644 -0.0217 0.0791 4948 -2717 2364 5.0
C 0.1433 -0.1274 0.0880 0.1480 -0.1191 0.0953 8878 -108 2624 30.0
S 0.2008 -0.2581 0.2108 0.2004 -0.2550 0.1932 -715 -1813 -6593 55.4
C 0.1541 -0.1885 0.3474 0.1604 -0.1878 0.3549 8651 1848 5448 48.3
O 0.3496 -0.2558 0.2005 0.3506 -0.2582 0.1874 787 578 270 -2.1
C -0.0331 0.1711 0.0127 -0.0394 0.1633 0.0174 -5703 -1080 -3412 14.2
C -0.1721 0.1713 -0.0079 -0.1756 0.1683 -0.0061 -1482 -1183 -2240 2.4
H -0.3985 -0.0522 -0.2509 -0.4031 -0.0567 -0.2422 -214 -1583 1333 9.9
H -0.5317 0.0673 -0.2383 -0.5282 0.0694 -0.2391 -1248 563 215 -1.7
H -0.3623 0.0804 -0.3318 -0.3828 0.0918 -0.3386 -2532 42 1204 22.1
H -0.1815 -0.0077 -0.2951 -0.1846 -0.0120 -0.2939 -2295 -2648 -4821 6.4
H 0.0546 -0.0174 -0.2513 0.0561 -0.0195 -0.2496 1522 -1369 -1763 1.1
H 0.2547 0.0892 -0.1200 0.2509 0.0762 -0.1328 1796 -252 -3722 22.0
H 0.2340 0.1735 0.0105 0.2290 0.1795 0.0063 684 1871 1849 0.0
H 0.3822 -0.1093 0.1270 0.3871 -0.1058 0.1259 881 1028 193 3.9
H 0.0510 -0.1321 0.0607 0.0444 -0.1192 0.0649 -5087 56 -1925 13.1
H 0.1962 -0.2596 0.4291 0.1913 -0.2612 0.4291 -902 981 -954 1.4
H 0.2230 -0.0924 0.3636 0.2144 -0.0943 0.3676 -1666 -1526 -281 8.1
H 0.0621 -0.1718 0.3621 0.0528 -0.1717 0.3599 -6713 1182 722 30.5
H -0.0060 0.1973 0.0986 0.0012 0.2123 0.1049 2508 2714 6626 50.3
H -0.2430 0.2077 0.0668 -0.2424 0.2207 0.0607 357 185 -302 2.2

Sum of the work: 647.0 kJ/mol. Energy above the relaxed shape: 641.8 kJ/mol

## CO[C@](O)(CF)c1ccc(F)cc1

23
positions, relaxed positions, forces, work
C -0.1466 0.1539 0.1279 -0.1455 0.1689 0.1362 635 7959 8664 96.0
O -0.1861 0.0754 0.0434 -0.1899 0.0699 0.0445 -2818 -6677 -7495 19.6
C -0.1025 0.0564 -0.0810 -0.1014 0.0460 -0.0620 1192 -1761 4335 51.0
O -0.0727 0.1801 -0.1462 -0.0727 0.1630 -0.1333 -1147 -2880 917 30.5
C -0.1889 -0.0535 -0.1561 -0.1736 -0.0527 -0.1528 3844 -618 -431 28.4
F -0.2969 0.0082 -0.2150 -0.2801 0.0120 -0.2138 528 -570 -1 3.4
C 0.0251 -0.0073 -0.0136 0.0288 -0.0151 -0.0147 -1308 669 -1536 -4.2
C 0.1480 0.0460 -0.0642 0.1510 0.0210 -0.0707 2068 -4969 1465 60.5
C 0.2723 -0.0344 -0.0225 0.2688 -0.0388 -0.0274 1258 1006 -1659 -0.4
C 0.2775 -0.1443 0.0626 0.2617 -0.1353 0.0713 -10448 3684 1170 104.2
F 0.3800 -0.1843 0.1155 0.3752 -0.1933 0.1136 5096 -2443 1696 -2.8
C 0.1414 -0.1665 0.1449 0.1418 -0.1739 0.1286 -1838 1357 -4915 34.7
C -0.0041 -0.1096 0.0854 0.0251 -0.1129 0.0847 20579 2852 -8150 298.6
H -0.1495 0.2554 0.0873 -0.1380 0.2663 0.0882 729 571 400 7.5
H -0.0604 0.1414 0.1966 -0.0485 0.1426 0.1788 716 -586 -1166 14.3
H -0.2213 0.1645 0.2189 -0.2199 0.1723 0.2151 431 -366 -1694 2.1
H -0.1643 0.1759 -0.1701 -0.1537 0.1871 -0.1796 -1210 2193 -1626 13.6
H -0.0877 -0.0854 -0.2382 -0.1061 -0.0871 -0.2308 -3577 282 1655 38.8
H -0.2218 -0.1452 -0.0832 -0.2124 -0.1363 -0.0950 858 2414 -1915 26.1
H 0.1575 0.1021 -0.1571 0.1538 0.0970 -0.1473 -349 278 673 3.2
H 0.3842 -0.0219 -0.0635 0.3647 -0.0116 -0.0688 -2625 597 424 27.5
H 0.1265 -0.2533 0.2036 0.1411 -0.2494 0.2057 362 -562 979 2.6
H -0.0735 -0.1227 0.1333 -0.0697 -0.1397 0.1293 -12974 -2433 8208 -20.4

Sum of the work: 834.8 kJ/mol. Energy above the relaxed shape: 869.8 kJ/mol

## CC(=O)Oc1cccc(CC(F)(F)F)c1

24
positions, relaxed positions, forces, work
C -0.3923 0.1776 0.0399 -0.3923 0.1776 0.0399 23 -7 21 0.0
C -0.2496 0.1417 0.0677 -0.2496 0.1417 0.0677 11 -3 18 0.0
O -0.1996 0.1281 0.1758 -0.1996 0.1281 0.1758 -17 5 -30 0.0
O -0.1819 0.1266 -0.0498 -0.1819 0.1266 -0.0498 -27 6 9 0.0
C -0.0470 0.0932 -0.0436 -0.0470 0.0932 -0.0436 11 8 -14 0.0
C 0.0422 0.1776 -0.1076 0.0422 0.1776 -0.1076 -20 -24 23 0.0
C 0.1770 0.1440 -0.1092 0.1770 0.1440 -0.1092 15 10 -3 0.0
C 0.2210 0.0279 -0.0472 0.2210 0.0279 -0.0472 14 22 -24 0.0
C 0.1303 -0.0564 0.0168 0.1303 -0.0564 0.0168 15 -61 30 0.0
C 0.1771 -0.1830 0.0830 0.1771 -0.1830 0.0830 407 134 202 0.0
C 0.1780 -0.3011 -0.0108 0.1780 -0.3011 -0.0108 3691 1095 1692 0.0
F 0.2207 -0.4115 0.0521 0.2207 -0.4115 0.0521 503 -335 376 0.0
F 0.2588 -0.2817 -0.1155 0.2588 -0.2817 -0.1155 658 152 -261 0.0
F 0.0659 -0.3257 -0.0552 0.0562 -0.3278 -0.0590 -5216 -1086 -2042 30.3
C -0.0049 -0.0235 0.0182 -0.0049 -0.0235 0.0182 -14 22 -19 0.0
H -0.4450 0.1897 0.1338 -0.4450 0.1897 0.1338 -5 2 1 0.0
H -0.4387 0.0994 -0.0197 -0.4387 0.0994 -0.0197 -1 -9 -9 0.0
H -0.3961 0.2698 -0.0176 -0.3961 0.2698 -0.0176 -5 12 -10 0.0
H 0.0056 0.2675 -0.1549 0.0056 0.2675 -0.1549 -3 11 -3 0.0
H 0.2477 0.2092 -0.1585 0.2477 0.2092 -0.1585 0 -12 -1 0.0
H 0.3260 0.0021 -0.0487 0.3260 0.0021 -0.0487 -5 -3 6 0.0
H 0.1124 -0.2097 0.1664 0.1124 -0.2097 0.1664 0 -9 -1 0.0
H 0.2786 -0.1723 0.1209 0.2786 -0.1723 0.1209 -35 65 36 0.0
H -0.0767 -0.0873 0.0677 -0.0767 -0.0873 0.0677 1 7 3 0.0

Sum of the work: 30.3 kJ/mol. Energy above the relaxed shape: 27.2 kJ/mol

## CC(=O)CC=C=CCS(C)(=O)=O

24
positions, relaxed positions, forces, work
C 0.2103 -0.2848 -0.0163 0.2103 -0.2848 -0.0163 158 -763 239 0.0
C 0.1446 -0.1557 0.0244 0.1446 -0.1557 0.0244 -632 -13887 9534 0.0
O 0.1489 -0.0683 -0.0361 0.1495 -0.0564 -0.0444 726 15175 -10471 134.0
C 0.0682 -0.1594 0.1564 0.0682 -0.1594 0.1564 -273 -429 709 0.0
C 0.0454 -0.0239 0.2170 0.0454 -0.0239 0.2170 36 -66 -23 0.0
C -0.0381 0.0633 0.1668 -0.0381 0.0633 0.1668 60 -3 -6 0.0
C -0.1173 0.1514 0.1114 -0.1173 0.1514 0.1114 -20 -2 -13 0.0
C -0.0697 0.2416 0.0018 -0.0697 0.2416 0.0018 10 -6 -2 0.0
S -0.1596 0.2170 -0.1503 -0.1596 0.2170 -0.1503 -24 61 28 0.0
C -0.1139 0.0544 -0.2009 -0.1139 0.0544 -0.2009 0 -20 -20 0.0
O -0.1081 0.3105 -0.2460 -0.1081 0.3105 -0.2460 8 -23 -5 0.0
O -0.2997 0.2165 -0.1188 -0.2997 0.2165 -0.1188 17 -7 -11 0.0
H 0.2957 -0.3034 0.0490 0.2957 -0.3034 0.0490 -2 -36 -26 0.0
H 0.1415 -0.3684 -0.0038 0.1415 -0.3684 -0.0038 35 -60 -22 0.0
H 0.2441 -0.2786 -0.1193 0.2441 -0.2786 -0.1193 -14 18 -9 0.0
H -0.0270 -0.2082 0.1335 -0.0270 -0.2082 0.1335 15 11 22 0.0
H 0.1201 -0.2253 0.2259 0.1201 -0.2253 0.2259 -49 4 68 0.0
H 0.1059 0.0044 0.3023 0.1059 0.0044 0.3023 -18 9 -9 0.0
H -0.2207 0.1604 0.1423 -0.2207 0.1604 0.1423 -17 8 0 0.0
H -0.0880 0.3469 0.0242 -0.0880 0.3469 0.0242 4 3 -6 0.0
H 0.0360 0.2269 -0.0202 0.0360 0.2269 -0.0202 -21 20 6 0.0
H -0.1494 -0.0167 -0.1270 -0.1494 -0.0167 -0.1270 -7 -11 11 0.0
H -0.0060 0.0489 -0.2118 -0.0060 0.0489 -0.2118 -4 8 -14 0.0
H -0.1639 0.0389 -0.2963 -0.1639 0.0389 -0.2963 16 -4 19 0.0

Sum of the work: 134.0 kJ/mol. Energy above the relaxed shape: 113.9 kJ/mol